## Conformers, computed (isolated molecules, atoms numbered as in the SMILES, hydrogens last, ±0.004 eV)

### CC(=O)[C@@H]1C[C@@H]1/C=C/C1CCC1

conformer: shape, energy above the lowest (eV)
- 1: C1-C2-C4-C5 -164°; C5-C6-C7-C8 149°; C7-C8-C9-C10 -128°, 0.000
- 2: C1-C2-C4-C5 -165°; C5-C6-C7-C8 151°; C7-C8-C9-C10 -116°, 0.014
- 3: C1-C2-C4-C5 -178°; C5-C6-C7-C8 5°; C7-C8-C9-C10 123°, 0.070

### CC(=O)[C@@H]1C[C@@H]1/C=C\C1CCC1

- 1: C1-C2-C4-C5 -167°; C5-C6-C7-C8 151°; C7-C8-C9-C10 128°, 0.000
- 2: C1-C2-C4-C5 -168°; C5-C6-C7-C8 157°; C7-C8-C9-C10 168°, 0.072
- 3: C1-C2-C4-C5 -170°; C5-C6-C7-C8 159°; C7-C8-C9-C10 69°, 0.074
- 4: C1-C2-C4-C5 -169°; C5-C6-C7-C8 154°; C7-C8-C9-C10 52°, 0.113

### CC(=O)[C@@H]1C[C@H]1/C=C/C1CCC1

- 1: C1-C2-C4-C5 -151°; C5-C6-C7-C8 -149°; C7-C8-C9-C10 -8°, 0.000
- 2: C1-C2-C4-C5 -149°; C5-C6-C7-C8 -17°; C7-C8-C9-C10 130°, 0.021
- 3: C1-C2-C4-C5 -149°; C5-C6-C7-C8 -21°; C7-C8-C9-C10 12°, 0.039
- 4: C1-C2-C4-C5 -149°; C5-C6-C7-C8 93°; C7-C8-C9-C10 127°, 0.040